Enthalpies of isomers of C14H20ClNO, computed (isolated molecules, 298.15 K, machine-learned potential, ±0.03 eV):

isomer: relative enthalpy (eV)
CN(CC(C)(C)C)C(=O)Cc1ccc(Cl)cc1: 0.000
CN(Cc1ccc(Cl)cc1)C(=O)CC(C)(C)C: 0.027
CO/C(Cc1ccc(Cl)cc1)=N/CC(C)(C)C: 0.680